Bond dissociation enthalpies, computed (isolated molecules, 298.15 K, ±0.5 kcal/mol)

**COC(=O)OCCC#N**

| bond | radicals formed | bond dissociation enthalpy (kcal/mol) |
| --- | --- | --- |
| C-C | [CH2]COC(=O)OC + [C]#N | 120.6 |
| C-O | methoxy radical, C[O] + N#CCCO[C]=O | 103.8 |
| C-O | CO[C]=O + N#CCC[O] | 102.2 |
| C-H | [CH2]OC(=O)OCCC#N + hydrogen atom, [H] | 100.2 |
| C-H | COC(=O)O[CH]CC#N + hydrogen atom, [H] | 100.1 |
| C-H | COC(=O)OC[CH]C#N + hydrogen atom, [H] | 94.5 |
| C-O | COC([O])=O + [CH2]CC#N | 89.7 |
| C-O | methyl radical, [CH3] + N#CCCOC([O])=O | 89.5 |
| C-C | [CH2]OC(=O)OC + [CH2]C#N | 82.4 |

**CC(=O)Oc1ccnc(C(C)=O)n1**

| bond | radicals formed | bond dissociation enthalpy (kcal/mol) |
| --- | --- | --- |
| C-H | CC(=O)Oc1[c]cnc(C(C)=O)n1 + hydrogen atom, [H] | 114.7 |
| C-H | CC(=O)Oc1c[c]nc(C(C)=O)n1 + hydrogen atom, [H] | 107.9 |
| C-H | [CH2]C(=O)Oc1ccnc(C(C)=O)n1 + hydrogen atom, [H] | 98.5 |
| C-O | CC([O])=O + CC(=O)c1n[c]ccn1 | 98.0 |
| C-H | [CH2]C(=O)c1nccc(OC(C)=O)n1 + hydrogen atom, [H] | 95.5 |
| C-C | methyl radical, [CH3] + CC(=O)c1nccc(O[C]=O)n1 | 93.1 |
| C-C | CC(=O)Oc1ccn[c]n1 + acetyl radical, C[C]=O | 91.4 |
| C-C | CC(=O)Oc1ccnc([C]=O)n1 + methyl radical, [CH3] | 86.7 |
| C-O | acetyl radical, C[C]=O + CC(=O)c1nccc([O])n1 | 86.3 |

**C=CCC(C)CC=O**

| bond | radicals formed | bond dissociation enthalpy (kcal/mol) |
| --- | --- | --- |
| C-H | [CH]=CCC(C)CC=O + hydrogen atom, [H] | 111.1 |
| C-H | C=[C]CC(C)CC=O + hydrogen atom, [H] | 107.3 |
| C-H | [CH2]C(CC=C)CC=O + hydrogen atom, [H] | 101.7 |
| C-C | vinyl radical, [CH]=C + [CH2]C(C)CC=O | 100.7 |
| C-H | C=CC[C](C)CC=O + hydrogen atom, [H] | 97.3 |
| C-H | C=CCC(C)[CH]C=O + hydrogen atom, [H] | 90.8 |
| C-C | C=CC[CH]CC=O + methyl radical, [CH3] | 89.0 |
| C-H | C=CCC(C)C[C]=O + hydrogen atom, [H] | 88.7 |
| C-H | C=C[CH]C(C)CC=O + hydrogen atom, [H] | 85.4 |
| C-C | [CH2]C(C)CC=C + formyl radical, [CH]=O | 83.9 |
| C-C | C=CC[CH]C + [CH2]C=O | 81.8 |
| C-C | allyl radical, [CH2]C=C + C[CH]CC=O | 73.5 |

**O=CC1CCC(Br)C(F)C1**

| bond | radicals formed | bond dissociation enthalpy (kcal/mol) |
| --- | --- | --- |
| C-F | O=CC1C[CH]C(Br)CC1 + fluorine atom, [F] | 111.0 |
| C-H | O=CC1[CH]C(F)C(Br)CC1 + hydrogen atom, [H] | 100.8 |
| C-H | O=CC1[CH]CC(Br)C(F)C1 + hydrogen atom, [H] | 100.1 |
| C-H | O=CC1CC[C](Br)C(F)C1 + hydrogen atom, [H] | 98.1 |
| C-H | O=CC1C[CH]C(Br)C(F)C1 + hydrogen atom, [H] | 96.6 |
| C-H | O=CC1CCC(Br)[C](F)C1 + hydrogen atom, [H] | 95.4 |
| C-H | O=[C]C1CCC(Br)C(F)C1 + hydrogen atom, [H] | 89.6 |
| C-H | O=C[C]1CCC(Br)C(F)C1 + hydrogen atom, [H] | 87.5 |
| C-C | formyl radical, [CH]=O + FC1C[CH]CCC1Br | 82.8 |
| C-Br | O=CC1CC[CH]C(F)C1 + bromine atom, [Br] | 71.4 |